Computed tautomers (gas phase, 298.15 K, ±0.3 to 0.9 kcal/mol)

{"tautomer_a": "CSc1nc2ccc(C3CC3)cc2[nH]1", "tautomer_b": "CSc1nc2cc(C3CC3)ccc2[nH]1", "delta_h_a_to_b_kcal_per_mol": 0.0, "delta_g_a_to_b_kcal_per_mol": -0.1, "b_at_equilibrium": 53}
{"tautomer_a": "C#CCSCNC(C)=O", "tautomer_b": "C#CCSCN=C(C)O", "delta_h_a_to_b_kcal_per_mol": 13.2, "delta_g_a_to_b_kcal_per_mol": 13.2, "b_at_equilibrium": "<1"}
{"tautomer_a": "C#CCSCNC(C)=O", "tautomer_b": "C#CCSCNC(=C)O", "delta_h_a_to_b_kcal_per_mol": 26.4, "delta_g_a_to_b_kcal_per_mol": 26.9, "b_at_equilibrium": "<1"}
{"tautomer_a": "CC(=O)OCNS(=O)(=O)CF", "tautomer_b": "C=C(O)OCNS(=O)(=O)CF", "delta_h_a_to_b_kcal_per_mol": 26.4, "delta_g_a_to_b_kcal_per_mol": 27.2, "b_at_equilibrium": "<1"}
{"tautomer_a": "CC(=O)CN=CCCc1ccccc1", "tautomer_b": "CC(O)=CN=CCCc1ccccc1", "delta_h_a_to_b_kcal_per_mol": 4.7, "delta_g_a_to_b_kcal_per_mol": 5.1, "b_at_equilibrium": "<1"}
{"tautomer_a": "CC(=O)CN=CCCc1ccccc1", "tautomer_b": "C=C(O)CN=CCCc1ccccc1", "delta_h_a_to_b_kcal_per_mol": 11.2, "delta_g_a_to_b_kcal_per_mol": 11.1, "b_at_equilibrium": "<1"}
{"tautomer_a": "CC(=O)C(C)CCC=O", "tautomer_b": "C=C(O)C(C)CCC=O", "delta_h_a_to_b_kcal_per_mol": 11.2, "delta_g_a_to_b_kcal_per_mol": 11.8, "b_at_equilibrium": "<1"}
{"tautomer_a": "CC(=O)C(C)CCC=O", "tautomer_b": "CC(=O)C(C)CC=CO", "delta_h_a_to_b_kcal_per_mol": 5.8, "delta_g_a_to_b_kcal_per_mol": 7.1, "b_at_equilibrium": "<1"}
{"tautomer_a": "CC(=O)C(C)CCC=O", "tautomer_b": "CC(O)=C(C)CC=CO", "delta_h_a_to_b_kcal_per_mol": 17.4, "delta_g_a_to_b_kcal_per_mol": 18.1, "b_at_equilibrium": "<1"}
{"tautomer_a": "CC(=O)C(C)CCC=O", "tautomer_b": "C=C(O)C(C)CC=CO", "delta_h_a_to_b_kcal_per_mol": 20.4, "delta_g_a_to_b_kcal_per_mol": 21.0, "b_at_equilibrium": "<1"}
{"tautomer_a": "CC(=O)c1csc(S(C)(=O)=O)n1", "tautomer_b": "C=C(O)c1csc(S(C)(=O)=O)n1", "delta_h_a_to_b_kcal_per_mol": 10.8, "delta_g_a_to_b_kcal_per_mol": 11.5, "b_at_equilibrium": "<1"}
{"tautomer_a": "COc1ccc(C(C)=O)cc1", "tautomer_b": "C=C(O)c1ccc(OC)cc1", "delta_h_a_to_b_kcal_per_mol": 13.1, "delta_g_a_to_b_kcal_per_mol": 13.5, "b_at_equilibrium": "<1"}
{"tautomer_a": "COC(=O)C1CC(NC(C)=O)CO1", "tautomer_b": "C=C(O)NC1COC(C(=O)OC)C1", "delta_h_a_to_b_kcal_per_mol": 27.4, "delta_g_a_to_b_kcal_per_mol": 27.8, "b_at_equilibrium": "<1"}
{"tautomer_a": "COC(=O)C1CC(NC(C)=O)CO1", "tautomer_b": "COC(O)=C1CC(NC(C)=O)CO1", "delta_h_a_to_b_kcal_per_mol": 27.5, "delta_g_a_to_b_kcal_per_mol": 26.2, "b_at_equilibrium": "<1"}
{"tautomer_a": "COC(=O)C1CC(NC(C)=O)CO1", "tautomer_b": "COC(=O)C1CC(N=C(C)O)CO1", "delta_h_a_to_b_kcal_per_mol": 14.9, "delta_g_a_to_b_kcal_per_mol": 14.3, "b_at_equilibrium": "<1"}
{"tautomer_a": "COC(=O)C1CC(NC(C)=O)CO1", "tautomer_b": "C=C(O)NC1COC(=C(O)OC)C1", "delta_h_a_to_b_kcal_per_mol": 50.9, "delta_g_a_to_b_kcal_per_mol": 51.0, "b_at_equilibrium": "<1"}
{"tautomer_a": "COc1cccc(C(=O)CC#N)c1", "tautomer_b": "COc1cccc(C(O)=CC#N)c1", "delta_h_a_to_b_kcal_per_mol": 3.0, "delta_g_a_to_b_kcal_per_mol": 3.4, "b_at_equilibrium": "<1"}
{"tautomer_a": "CC(C)(C)C1OCSCC1C(=O)NC1(C(=O)O)CCCC1", "tautomer_b": "CC(C)(C)C1OCSCC1=C(O)NC1(C(=O)O)CCCC1", "delta_h_a_to_b_kcal_per_mol": 27.1, "delta_g_a_to_b_kcal_per_mol": 25.8, "b_at_equilibrium": "<1"}
{"tautomer_a": "Sc1ccc[nH]1", "tautomer_b": "SC1=NC=CC1", "delta_h_a_to_b_kcal_per_mol": 12.3, "delta_g_a_to_b_kcal_per_mol": 12.3, "b_at_equilibrium": "<1"}
{"tautomer_a": "Sc1ccc[nH]1", "tautomer_b": "S=C1CC=CN1", "delta_h_a_to_b_kcal_per_mol": 4.8, "delta_g_a_to_b_kcal_per_mol": 5.1, "b_at_equilibrium": "<1"}